## Enthalpies of isomers (computed, gas phase, 298.15 K)

### C13H20N2O (±3 kJ/mol)

isomer	relative enthalpy (kJ/mol)
CC(C)CNC(=O)[C@H](N)Cc1ccccc1	0
CC(C)(C)[C@H](N)C(=O)NCc1ccccc1	10
CC(C)(C)CC(=O)Nc1cccc(CN)c1	12
CN(C)c1cc(C(N)=O)ccc1C(C)(C)C	52
CC(C)c1cccc(NC(=O)CN(C)C)c1	53
CC(C)CNC(=O)c1cccc(N(C)C)c1	55
c1c[nH]c(CN[C@]23CCCO[C@@H]2CCC3)c1	134
CO/C(CN(C)C)=N/Cc1ccc(C)cc1	177

### C4H11N3O3S (±2 kJ/mol)

isomer	relative enthalpy (kJ/mol)
CS(=O)(=O)CNC(=O)NCN	0
NCCNS(=O)(=O)CC(N)=O	1
CC(=O)NCNS(=O)(=O)CN	7
NCCS(=O)(=O)NCC(N)=O	8
CS(=O)(=O)CNC(=O)C(N)N	16
CS(=O)(=O)[C@H](N)C(=O)NCN	22
CN(C)NC(=O)NS(C)(=O)=O	104

### C9H11F3O (±1 kJ/mol)

isomer	relative enthalpy (kJ/mol)
CC(=O)[C@H]1CCC=C[C@@H]1C(F)(F)F	0
CC(=O)[C@H]1CCC=C[C@H]1C(F)(F)F	14

### C10H12BrN3OS2 (±1.1 kJ/mol)

isomer	relative enthalpy (kJ/mol)
CC(=O)Nc1cnnc(S[C@@H]2[C@@H](Br)C[C@H]2S)c1	0
CC(=O)Nc1cnnc(S[C@H]2[C@@H](S)C[C@@H]2Br)c1	3
CC(=O)Nc1cnnc(S[C@H]2[C@H](S)C[C@H]2Br)c1	5
CC(=O)Nc1cnnc(S[C@H]2[C@@H](Br)C[C@H]2S)c1	11

### C20H31N3O (±1.4 kJ/mol)

isomer	relative enthalpy (kJ/mol)
CC(C)[C@H]1C[C@@H](/C=N/[C@@H]2CCCc3ncncc3CC2)[C@@H]1CCO	0
CC(C)[C@H]1C[C@@H](/C=N/[C@H]2CCCc3ncncc3CC2)[C@@H]1CCO	8
CC(C)[C@H]1C[C@@H](/C=N/[C@H]2CCCc3ncncc3CC2)[C@H]1CCO	12
CC(C)[C@H]1C[C@H](/C=N/[C@H]2CCCc3ncncc3CC2)[C@H]1CCO	16

### C11H11F3O2 (±1.1 kJ/mol)

isomer	relative enthalpy (kJ/mol)
CO/C=C/[C@H](O)c1ccc(C(F)(F)F)cc1	0
CO/C=C\[C@H](O)c1ccc(C(F)(F)F)cc1	8

### C15H19FO (±3 kJ/mol)

isomer	relative enthalpy (kJ/mol)
CC(=O)C[C@@H]1CC[C@@H](c2ccc(F)cc2)CC1	0
CC(C)(C)[C@H]1CC[C@@H](c2ccc(F)cc2)C1=O	8
C=C(CO/C=C/C(C)(C)C)c1ccc(F)cc1	164
C=C[C@H](OC/C=C/c1ccc(F)cc1)C(C)C	174
C=C[C@H](OC/C=C/C(C)C)c1ccc(F)cc1	185
C=C[C@H](CF)C[C@@H](C=C)c1ccc(OC)cc1	197

### C12H13FO2 (±1 kJ/mol)

isomer	relative enthalpy (kJ/mol)
CCC(=O)/C=C/[C@H](O)c1ccc(F)cc1	0
CCC(=O)/C=C\[C@H](O)c1ccc(F)cc1	0